**Bond strengths (calculated, isolated molecules, 298.15 K, ±0.5 kcal/mol)**

COC(=O)CCCCC1CC1:

| bond | radicals formed | bond dissociation enthalpy (kcal/mol) |
| --- | --- | --- |
| C-H | COC(=O)CCCCC1[CH]C1 + hydrogen atom, [H] | 108.7 |
| C-H | COC(=O)CCCC[C]1CC1 + hydrogen atom, [H] | 105.8 |
| C-O | methoxy radical, C[O] + O=[C]CCCCC1CC1 | 100.1 |
| C-H | COC(=O)C[CH]CCC1CC1 + hydrogen atom, [H] | 99.9 |
| C-H | [CH2]OC(=O)CCCCC1CC1 + hydrogen atom, [H] | 99.1 |
| C-H | COC(=O)CC[CH]CC1CC1 + hydrogen atom, [H] | 99.0 |
| C-C | [CH2]CCCC(=O)OC + [CH]1CC1 | 98.1 |
| C-H | COC(=O)CCC[CH]C1CC1 + hydrogen atom, [H] | 97.0 |
| C-C | CO[C]=O + [CH2]CCCC1CC1 | 93.9 |
| C-H | COC(=O)[CH]CCCC1CC1 + hydrogen atom, [H] | 93.8 |
| C-C | [CH2]CC(=O)OC + [CH2]CC1CC1 | 89.2 |
| C-O | methyl radical, [CH3] + [O]C(=O)CCCCC1CC1 | 87.2 |
| C-C | [CH2]CCC(=O)OC + [CH2]C1CC1 | 86.5 |
| C-C | [CH2]C(=O)OC + [CH2]CCC1CC1 | 85.9 |

COC(=O)CCCCCO:

| bond | radicals formed | bond dissociation enthalpy (kcal/mol) |
| --- | --- | --- |
| O-H | COC(=O)CCCCC[O] + hydrogen atom, [H] | 107.0 |
| C-O | methoxy radical, C[O] + O=[C]CCCCCO | 102.2 |
| C-H | [CH2]OC(=O)CCCCCO + hydrogen atom, [H] | 101.3 |
| C-H | COC(=O)CCC[CH]CO + hydrogen atom, [H] | 98.6 |
| C-H | COC(=O)C[CH]CCCO + hydrogen atom, [H] | 98.2 |
| C-H | COC(=O)CC[CH]CCO + hydrogen atom, [H] | 97.7 |
| C-O | [CH2]CCCCC(=O)OC + hydroxyl radical, [OH] | 96.1 |
| C-C | CO[C]=O + [CH2]CCCCO | 96.1 |
| C-H | COC(=O)CCCC[CH]O + hydrogen atom, [H] | 94.3 |
| C-H | COC(=O)[CH]CCCCO + hydrogen atom, [H] | 93.9 |
| C-C | [CH2]CCC(=O)OC + [CH2]CO | 91.6 |
| C-C | [CH2]CC(=O)OC + [CH2]CCO | 91.4 |
| C-O | methyl radical, [CH3] + [O]C(=O)CCCCCO | 89.3 |
| C-C | [CH2]CCCC(=O)OC + [CH2]O | 88.3 |
| C-C | [CH2]C(=O)OC + [CH2]CCCO | 88.2 |

COC(=O)CCCCCl:

| bond | radicals formed | bond dissociation enthalpy (kcal/mol) |
| --- | --- | --- |
| C-O | methoxy radical, C[O] + O=[C]CCCCCl | 100.6 |
| C-H | [CH2]OC(=O)CCCCCl + hydrogen atom, [H] | 99.9 |
| C-H | COC(=O)C[CH]CCCl + hydrogen atom, [H] | 99.9 |
| C-H | COC(=O)CC[CH]CCl + hydrogen atom, [H] | 98.9 |
| C-H | COC(=O)CCC[CH]Cl + hydrogen atom, [H] | 97.4 |
| C-H | COC(=O)[CH]CCCCl + hydrogen atom, [H] | 94.3 |
| C-C | CO[C]=O + [CH2]CCCCl | 94.2 |
| C-C | [CH2]CC(=O)OC + [CH2]CCl | 89.7 |
| C-C | [CH2]CCC(=O)OC + [CH2]Cl | 89.4 |
| C-O | methyl radical, [CH3] + [O]C(=O)CCCCCl | 88.1 |
| C-C | [CH2]C(=O)OC + [CH2]CCCl | 86.7 |
| C-Cl | [CH2]CCCC(=O)OC + chlorine atom, [Cl] | 85.4 |

COC(=O)CCCCF:

| bond | radicals formed | bond dissociation enthalpy (kcal/mol) |
| --- | --- | --- |
| C-F | [CH2]CCCC(=O)OC + fluorine atom, [F] | 113.5 |
| C-O | methoxy radical, C[O] + O=[C]CCCCF | 100.6 |
| C-H | COC(=O)CC[CH]CF + hydrogen atom, [H] | 100.2 |
| C-H | COC(=O)C[CH]CCF + hydrogen atom, [H] | 100.1 |
| C-H | [CH2]OC(=O)CCCCF + hydrogen atom, [H] | 100.1 |
| C-H | COC(=O)CCC[CH]F + hydrogen atom, [H] | 99.8 |
| C-C | CO[C]=O + [CH2]CCCF | 94.4 |
| C-H | COC(=O)[CH]CCCF + hydrogen atom, [H] | 94.3 |
| C-C | [CH2]CCC(=O)OC + [CH2]F | 92.7 |
| C-C | [CH2]CC(=O)OC + [CH2]CF | 90.8 |
| C-O | methyl radical, [CH3] + [O]C(=O)CCCCF | 87.9 |
| C-C | [CH2]C(=O)OC + [CH2]CCF | 86.6 |

COC(=O)CCCCNC(C)=O:

| bond | radicals formed | bond dissociation enthalpy (kcal/mol) |
| --- | --- | --- |
| N-H | COC(=O)CCCC[N]C(C)=O + hydrogen atom, [H] | 107.5 |
| C-O | methoxy radical, C[O] + CC(=O)NCCCC[C]=O | 100.3 |
| C-H | [CH2]OC(=O)CCCCNC(C)=O + hydrogen atom, [H] | 99.3 |
| C-H | COC(=O)CC[CH]CNC(C)=O + hydrogen atom, [H] | 98.9 |
| C-H | COC(=O)C[CH]CCNC(C)=O + hydrogen atom, [H] | 98.8 |
| C-H | [CH2]C(=O)NCCCCC(=O)OC + hydrogen atom, [H] | 97.0 |
| C-N | COC(=O)CCCC[NH] + acetyl radical, C[C]=O | 96.8 |
| C-N | [CH2]CCCC(=O)OC + CC([NH])=O | 96.8 |
| C-C | CO[C]=O + [CH2]CCCNC(C)=O | 94.9 |
| C-H | COC(=O)[CH]CCCNC(C)=O + hydrogen atom, [H] | 94.8 |
| C-C | [CH2]CC(=O)OC + [CH2]CNC(C)=O | 91.1 |
| C-H | COC(=O)CCC[CH]NC(C)=O + hydrogen atom, [H] | 90.6 |
| C-C | COC(=O)CCCCN[C]=O + methyl radical, [CH3] | 88.4 |
| C-O | methyl radical, [CH3] + CC(=O)NCCCCC([O])=O | 87.1 |
| C-C | [CH2]C(=O)OC + [CH2]CCNC(C)=O | 87.0 |
| C-C | [CH2]CCC(=O)OC + [CH2]NC(C)=O | 84.6 |

COC(=O)CCCCN[N+](=O)[O-]:

| bond | radicals formed | bond dissociation enthalpy (kcal/mol) |
| --- | --- | --- |
| N-H | COC(=O)CCCC[N][N+](=O)[O-] + hydrogen atom, [H] | 101.1 |
| C-O | methoxy radical, C[O] + O=[C]CCCCN[N+](=O)[O-] | 100.5 |
| C-H | [CH2]OC(=O)CCCCN[N+](=O)[O-] + hydrogen atom, [H] | 100.0 |
| C-H | COC(=O)CC[CH]CN[N+](=O)[O-] + hydrogen atom, [H] | 98.9 |
| C-H | COC(=O)C[CH]CCN[N+](=O)[O-] + hydrogen atom, [H] | 98.2 |
| C-H | COC(=O)[CH]CCCN[N+](=O)[O-] + hydrogen atom, [H] | 95.4 |
| C-C | CO[C]=O + [CH2]CCCN[N+](=O)[O-] | 95.1 |
| C-N | [CH2]CCCC(=O)OC + [NH][N+](=O)[O-] | 92.1 |
| C-C | [CH2]CC(=O)OC + [CH2]CN[N+](=O)[O-] | 91.3 |
| C-H | COC(=O)CCC[CH]N[N+](=O)[O-] + hydrogen atom, [H] | 90.8 |
| C-O | methyl radical, [CH3] + [O]C(=O)CCCCN[N+](=O)[O-] | 89.4 |
| C-C | [CH2]C(=O)OC + [CH2]CCN[N+](=O)[O-] | 86.6 |
| C-C | [CH2]CCC(=O)OC + [CH2]N[N+](=O)[O-] | 85.4 |
| N-N | COC(=O)CCCC[NH] + O=[N+][O-] | 51.2 |